## Isomers (calculated, gas phase, 298.15 K)

### C9H17FN2O (±2 kJ/mol)

isomer: relative enthalpy (kJ/mol)
C[C@H]1CC[C@@H](F)C[C@H](C)N1C(N)=O: 0
CC(=O)N[C@H]1CC[C@@H](CN)[C@@H](F)C1: 13
CN[C@]1(F)C[C@@H](N)CCC[C@H]1C=O: 114
C[C@H]1CN[C@H](CCF)[C@@H](/C=N/O)C1: 246

### C8H10N2OS (±0.9 kJ/mol)

C=C[C@H](S/C=C\CC#N)C(N)=O: 0
C=C[C@H](S/C=C/CC#N)C(N)=O: 7

### C13H23NO (±3 kJ/mol)

C1CC(O[C@H]2CCC[C@H]3CNCC[C@@H]32)C1: 0
C1CC(CC[C@H]2CNCO[C@H]3CC[C@H]23)C1: 112

### C7H13NO3 (±2 kJ/mol)

CC(=O)O[C@H]1CCN(CO)C1: 0
COC(=O)[C@H]1CCN(OC)C1: 168

### C4H10N6O (±2 kJ/mol)

NCCNc1nnc(NO)[nH]1: 0
COc1nn[nH]c1NCNN: 53
C[C@H](NO)c1nnnn1CN: 54
CCN(CNO)c1nn[nH]n1: 78

### C5H7NO4 (±1.9 kJ/mol)

O=C1NC(=O)[C@@H](CO)[C@H]1O: 0
N#CCC(O)(O)CC(=O)O: 1
O=C(O)C/C=N/CC(=O)O: 21
N#CC[C@H](O)[C@@H](O)C(=O)O: 43
NCC(=O)C(=O)CC(=O)O: 58
CO[C@](O)(C#N)CC(=O)O: 78
COC(=O)[C@]1(C(=O)O)CN1: 101
COC(=O)/C=C(\C)[N+](=O)[O-]: 357